Geometry, computed (isolated molecules, Å, at the energy minimum):

21
C7H11NO2
H -2.20 -2.03 1.35
N 1.24 -0.83 1.04
H -0.60 -2.49 0.72
C 0.30 1.37 0.29
H -0.34 2.55 -1.39
H 1.33 0.46 -3.94
H 0.24 -0.42 -1.96
H -1.43 1.24 -0.97
O -0.61 -3.13 3.31
H 1.34 1.69 0.23
C -0.64 -2.04 2.80
C -1.14 -1.82 1.39
C -0.38 1.51 -1.08
C 0.87 1.12 -3.22
H -0.21 2.00 1.01
H 0.91 2.19 -3.42
O -1.00 -0.46 0.98
H -0.35 -1.13 3.35
C 0.27 -0.05 0.79
C 0.27 0.65 -2.13
H 2.12 -0.37 0.84

Structure: C=CCCC(=N)OCC=O

35
C13H15N3O2S2
H 0.21 -3.11 1.55
C 1.63 1.55 -0.16
H 0.70 -2.14 0.16
O 1.27 5.21 1.79
C 0.26 2.14 -0.02
N 2.02 0.90 -1.24
C -1.72 -2.38 -1.15
H -1.56 0.54 -1.71
C -0.99 -3.42 -0.26
H -1.14 -2.19 -2.05
C 0.24 3.21 1.07
C -0.15 -2.56 0.69
H -0.07 -0.27 -1.24
C -0.21 -4.39 -1.02
C -1.82 -1.10 -0.29
H -2.70 -2.75 -1.46
S -0.42 0.07 1.73
H -2.85 -0.80 -0.12
S 3.54 0.42 -0.95
C 1.15 4.36 0.75
H -1.87 -1.82 1.77
H -1.73 -3.96 0.33
H 0.02 2.62 -0.98
H 1.85 5.92 1.50
C 0.44 -5.18 -1.66
H -1.75 1.61 0.45
H 0.53 2.80 2.03
N 3.65 1.06 0.57
N 2.54 1.64 0.86
C -0.82 1.08 0.25
O 1.70 4.55 -0.31
C -1.04 0.08 -0.87
H -0.77 3.61 1.18
C -1.14 -1.45 1.05
H 1.01 -5.87 -2.22

Structure: C#C[C@@H]1C[C@@H]2C[C@H]([C@@H](CC(=O)O)c3nnsn3)S[C@@H]2C1